Computed geometry (gas phase, Å, at the energy minimum)

40
C12H20FN4PS2
H 0.310 -0.480 2.031
H -1.087 -2.460 -1.236
N -0.549 -6.248 1.505
H 1.387 -2.718 -0.842
H -3.028 2.307 -0.070
H -1.517 -1.136 0.812
C -0.461 -1.614 -0.962
H -3.568 1.155 1.148
C -1.403 1.428 1.129
N -0.116 -5.084 1.848
S -0.872 -6.263 -0.117
C -0.399 0.603 0.318
F 2.576 -1.462 1.189
N 0.346 -2.953 0.961
C -2.782 1.374 0.431
C 0.752 -2.131 -0.173
C 0.746 0.037 1.172
C 1.614 2.545 -0.327
H 2.595 3.102 -2.181
H 1.404 0.811 1.562
H -0.394 3.487 -2.328
H -1.491 0.975 2.119
H -1.102 3.497 -0.708
N -0.434 -4.726 -0.409
H 3.083 4.065 -0.787
C -1.224 -0.621 -0.109
S -2.733 0.054 -0.835
H 1.192 3.039 0.553
H 0.921 -2.863 1.785
C 1.564 -0.959 0.366
C -0.061 -4.236 0.757
H -1.768 2.443 -1.987
H 2.399 1.874 0.024
C 2.237 3.575 -1.267
C -0.861 2.866 -1.564
H 2.056 -0.469 -0.475
H -0.111 -1.141 -1.881
H -1.078 2.459 1.277
H 1.525 4.349 -1.546
P 0.329 1.520 -1.179

Structure: CC[P@](C)[C@@]12CCS[C@H]1C[C@H](Nc1nnsn1)[C@H](F)C2